Computed geometry and vibrations (gas phase, Å, at the energy minimum):

CS[C@@H]1C[C@@H](CCO)C1, C7H14OS:

23
CS[C@@H]1C[C@@H](CCO)C1
H 2.3603 -0.2677 1.2645
H -1.8667 -1.0541 -4.2021
H 1.0319 -0.2730 -1.7448
H -0.2841 -0.4482 -3.6918
H -1.8423 -0.0140 0.8482
H 1.6747 0.0748 3.6258
H -1.6447 0.6795 -3.9132
C 0.6090 0.3895 -0.9921
H -0.0214 0.1236 3.1162
H 1.5263 1.2622 1.5226
O 0.9272 -1.7065 2.8660
H 0.2455 -1.2588 0.3876
C -1.3591 -0.3178 -3.5840
H 0.6004 -2.0086 3.7141
C 0.3845 -0.1804 0.4260
C 1.3900 0.1769 1.4983
H -0.9269 1.5053 0.9485
S -1.8741 -0.5962 -1.8828
H -1.1905 1.6581 -1.4941
C -0.9880 0.5341 0.4543
C -0.9057 0.6909 -1.0820
H 1.1877 1.3148 -0.9605
C 0.9658 -0.2845 2.8752

Harmonic vibrations (cm^-1): 48, 56, 96, 142, 144, 169, 191, 250, 269, 336, 387, 420, 504, 660, 677, 746, 816, 834, 887, 937, 944, 970, 976, 984, 1001, 1048, 1087, 1096, 1122, 1144, 1160, 1216, 1246, 1255, 1263, 1275, 1286, 1300, 1317, 1356, 1358, 1411, 1454, 1470, 1476, 1478, 1491, 1496, 1528, 3001, 3021, 3040, 3042, 3044, 3046, 3072, 3072, 3098, 3111, 3118, 3124, 3145, 3860
Zero-point energy: 126.6 kcal/mol
Entropy at 298.15 K (vibrations below 60 cm^-1 counted as 60): 433.3 J/(mol K)
Rotational constants (GHz): 3.354, 0.589, 0.564

CS[C@H]1C[C@H](CCO)C[C@@H](S)[C@H]1O, C9H18O2S2:

31
CS[C@H]1C[C@H](CCO)C[C@@H](S)[C@H]1O
H -0.2034 -0.7862 4.6882
C 0.8170 0.7701 -1.5748
H -0.2769 0.7039 3.7351
S 0.9499 -1.0901 2.6601
H -1.8218 2.0428 -1.7304
H -2.6720 -1.8077 -1.0397
O -2.2192 -1.0582 -0.6497
H -2.2817 1.5094 -0.1280
C 1.4847 -1.0542 0.0268
C -1.6476 1.2634 -0.9836
C 0.1518 0.9059 0.8691
H 1.0511 1.4253 1.2063
C -0.1675 1.3708 -0.5623
H -0.5103 -1.1443 0.7711
H 1.7844 1.2605 -1.4601
C -2.1745 -0.0092 -1.6131
C -0.3448 -0.3795 3.6900
H 3.2841 -0.7924 -2.1254
H -0.6618 1.2096 1.5294
C 0.3987 -0.5906 0.9995
H -3.1815 0.1898 -1.9882
H 0.1230 -1.2869 -1.5700
H 0.0232 2.4472 -0.5537
H -1.5553 -0.2983 -2.4677
H 0.4829 0.9637 -2.5954
H 2.9096 -0.4326 1.1937
H -1.3242 -0.6789 3.3217
S 2.2001 -1.3954 -2.6265
C 1.0437 -0.7301 -1.3942
O 2.7204 -0.3913 0.2510
H 1.6179 -2.1364 0.1205

Harmonic vibrations (cm^-1): 39, 54, 86, 116, 127, 149, 160, 188, 213, 236, 252, 255, 268, 282, 305, 334, 342, 358, 374, 421, 480, 580, 639, 669, 724, 746, 756, 835, 861, 874, 914, 917, 942, 976, 983, 985, 992, 1028, 1061, 1072, 1088, 1140, 1146, 1170, 1184, 1216, 1241, 1251, 1273, 1275, 1294, 1306, 1333, 1347, 1355, 1365, 1375, 1383, 1391, 1405, 1411, 1431, 1462, 1471, 1475, 1484, 1494, 1496, 1534, 2708, 3010, 3015, 3022, 3028, 3042, 3046, 3049, 3051, 3070, 3083, 3086, 3099, 3109, 3137, 3148, 3786, 3849
Zero-point energy: 166.9 kcal/mol
Entropy at 298.15 K (vibrations below 60 cm^-1 counted as 60): 514.3 J/(mol K)
Rotational constants (GHz): 0.688, 0.510, 0.361